**Bonds broken and formed, computed (isolated molecules, 298.15 K, bond dissociation enthalpies in kJ/mol, machine-learned potential, ±2 kJ/mol)**

C=CC(O)OC(C)=O + OO (hydrogen peroxide) → C=CO (vinyl alcohol) + CC(=O)OC(O)O: ΔH -266.1 kJ/mol
  broken: C-C in C=CC(O)OC(C)=O 418.5, O-O in OO (hydrogen peroxide) 209.5
  formed: C-O in C=CO (vinyl alcohol) 458.8, C-O in CC(=O)OC(O)O 435.3

C=CC(O)c1ccc(Cl)cc1 + ClCl (chlorine) → C=CC(O)c1ccc(Cl)c(Cl)c1 + Cl (hydrogen chloride): ΔH -114.6 kJ/mol
  broken: C-H in C=CC(O)c1ccc(Cl)cc1 477.9, Cl-Cl in ClCl (chlorine) 242.0
  formed: C-Cl in C=CC(O)c1ccc(Cl)c(Cl)c1 403.4, H-Cl in Cl (hydrogen chloride) 431.1

C=CC(O)c1ccc(OC)cc1 + O (water) → COc1ccc(C(O)C=CO)cc1 + [H][H] (hydrogen): ΔH 55.2 kJ/mol
  broken: C-H in C=CC(O)c1ccc(OC)cc1 465.6, O-H in O (water) 496.4
  formed: C-O in COc1ccc(C(O)C=CO)cc1 471.4, H-H in [H][H] (hydrogen) 435.4

C=CC(O)c1ccco1 + F (hydrogen fluoride) → OC(C=CF)c1ccco1 + [H][H] (hydrogen): ΔH 82.7 kJ/mol
  broken: C-H in C=CC(O)c1ccco1 467.5, F-H in F (hydrogen fluoride) 570.3
  formed: C-F in OC(C=CF)c1ccco1 519.7, H-H in [H][H] (hydrogen) 435.4